# Calculated electron affinities of radicals (gas phase, 298.15 K, ±0.02 eV)

| radical | anion | electron affinity (eV) |
| --- | --- | --- |
| CCc1cccc(C(=O)[CH]S)c1 | CCc1cccc(C(=O)[CH-]S)c1 | 1.966 |
| CCc1cccc(C(=O)C[S])c1 | CCc1cccc(C(=O)C[S-])c1 | 2.600 |